## Calculated reaction energies (isolated molecules, 298.15 K, machine-learned potential, ±0.6 kcal/mol)

reaction: heat of reaction (kcal/mol); Gibbs energy of reaction (kcal/mol)
NNC1CCNC1 + chlorine, ClCl -> NNC1CNC(Cl)C1 + hydrogen chloride, Cl: -36.3; -35.6
NNC1CCNC1 + chlorine, ClCl -> NNC1(Cl)CCNC1 + hydrogen chloride, Cl: -37.2; -36.5